Calculated enthalpies of isomers (gas phase, 298.15 K)

**C7H9F (±0.18 kcal/mol)**

isomer: ΔH relative to the lowest isomer listed (kcal/mol)
- F/C=C\C=C\C1CC1: 0.0
- F/C=C/C=C/C1CC1: 0.5
- F/C=C\C=C/C1CC1: 1.5
- F/C=C/C=C\C1CC1: 1.9

**C6H18N2OSi (±0.5 kcal/mol)**

- C[Si](C)(C)C[C@](N)(O)CN: 0.0
- C[Si](C)(C)[C@](N)(O)CCN: 9.8

**C12H15ClO2 (±0.2 kcal/mol)**

- C=CC[C@H](O)[C@H](O)Cc1ccc(Cl)cc1: 0.0
- C=CC[C@H](O)[C@@H](O)Cc1ccc(Cl)cc1: 0.5